Geometry, computed (isolated molecules, Å, at the energy minimum):

26
C8H16ClN
C -2.242 0.665 -0.206
C -0.103 -0.480 0.051
H -0.039 1.650 -2.670
C -0.488 0.935 -1.980
H -1.639 -0.359 1.412
H 1.998 -0.247 2.824
C -1.680 1.574 -1.280
H 1.464 -2.702 -0.009
H 2.477 -2.363 1.396
H 0.724 0.864 2.306
H -3.042 1.135 0.355
C 0.837 -0.975 1.154
H 1.369 -0.033 -1.451
H -1.364 2.492 -0.777
N -1.243 0.201 0.669
C 1.472 0.155 1.958
C 0.539 0.468 -0.953
H 2.202 0.698 1.356
H 2.607 -1.357 -0.039
H 0.940 1.334 -0.422
Cl -3.153 -0.735 -1.066
H -0.831 0.084 -2.571
H -0.457 -1.363 -0.499
C 1.905 -1.905 0.590
H -2.468 1.827 -1.985
H 0.214 -1.565 1.837

Structure: CC(C)[C@@H]1CCC[C@@H](Cl)N1

27
C10H14O3
H -2.474 1.279 -0.250
H -0.343 1.808 -0.412
C 1.449 1.375 -1.527
C -0.443 -0.641 0.527
H 1.624 -2.247 1.558
C -0.218 -0.301 -0.740
H 1.763 0.727 -2.341
C -2.836 1.516 -1.237
H -0.515 -2.735 3.699
C -0.509 -2.051 1.033
H 1.558 2.414 -1.835
C 2.345 1.114 -0.350
H -1.455 -2.219 1.552
C -0.018 1.113 -1.190
O 3.251 0.325 -0.315
H -0.099 -1.063 -1.504
H -2.460 1.785 -3.298
H 1.320 -2.832 3.902
O -0.715 1.390 -2.402
C -2.058 1.569 -2.318
O 2.015 1.888 0.707
H -0.470 -2.735 0.183
H 2.628 1.652 1.416
H -0.546 0.144 1.273
H -3.889 1.707 -1.364
C 0.470 -2.649 3.260
C 0.626 -2.334 1.975

Structure: C=CC/C=C/[C@@H](CC(=O)O)OC=C

27
C10H14O3
H -2.662 0.638 2.540
H -1.247 -1.621 -1.227
H 2.239 0.801 -3.966
H -1.053 0.289 1.702
H -0.985 0.271 -3.061
H 1.266 0.633 3.139
H 2.468 -1.000 0.339
H 0.505 -2.590 0.020
H 1.368 0.292 0.740
H 1.604 -2.315 2.383
C -0.552 -0.967 -0.711
O 1.278 0.737 -3.891
C 1.500 -1.248 2.218
C 1.494 -0.788 0.790
H -0.266 1.112 -0.214
C -0.825 0.493 -0.917
H -3.780 1.026 0.443
O -2.219 0.768 -0.783
H -0.856 1.933 -2.505
C 0.443 -1.507 -0.005
C 1.376 -0.437 3.267
C 0.989 0.926 -2.589
O 1.839 1.110 -1.756
C -2.092 0.562 1.628
H 1.385 -0.818 4.278
C -2.727 0.785 0.477
C -0.491 0.917 -2.338

Structure: C=CC/C=C\[C@@H](CC(=O)O)OC=C

24
C10H12OS
H -1.247 0.856 2.362
C 0.167 2.608 0.993
C -0.907 1.678 0.368
C -0.503 0.401 -0.275
H -0.507 3.128 3.092
H -2.700 1.676 1.757
S 0.202 -0.882 0.644
C -0.864 2.988 2.076
C 2.251 -3.536 -1.364
C 1.010 -3.211 -0.651
H -0.045 -1.711 -2.845
C 0.399 -1.871 -0.751
H 0.786 -3.772 0.250
C -0.577 0.054 -1.596
O 0.982 -3.987 -1.846
H 0.980 2.016 1.412
H 0.580 3.393 0.363
H 2.714 -2.762 -1.962
H -1.502 2.246 -0.348
C -0.063 -1.244 -1.872
H 2.898 -4.316 -0.985
H -0.996 0.711 -2.344
H -1.446 3.858 1.777
C -1.612 1.678 1.746

Structure: c1cc([C@@H]2CO2)sc1C1CCC1

29
C11H10N6O2
C -2.359 2.444 1.644
C 2.181 -1.859 -0.538
C -0.077 -1.037 -0.749
N -0.386 -2.003 -1.627
H -5.189 3.908 1.082
H -1.575 2.409 2.388
N 2.816 0.606 0.753
H -5.009 2.513 -0.984
C 1.219 -0.891 -0.184
H 0.723 0.766 0.844
N -1.119 0.847 0.354
H 3.184 0.388 1.671
H 2.577 -3.558 -1.774
C -1.190 -0.145 -0.464
H 2.796 1.610 0.633
C 3.467 -2.007 0.191
C -4.240 2.481 -0.223
O 4.480 -2.342 -0.631
N -3.203 1.674 -0.447
H 5.244 -2.493 -0.060
C -2.263 1.652 0.495
C 1.845 -2.820 -1.480
H 0.273 -3.604 -2.730
C 0.556 -2.857 -2.002
C -4.340 3.258 0.924
N -3.395 3.244 1.868
H -2.104 -0.374 -1.008
O 3.598 -1.941 1.387
N 1.492 0.131 0.666

Structure: NNc1c(C(=O)O)ccnc1/C=N/c1cnccn1